Calculated electron affinities of radicals (gas phase, 298.15 K, ±2 kJ/mol)

{"radical": "[CH2]C(=O)OCOc1cccc(CC)c1", "anion": "[CH2-]C(=O)OCOc1cccc(CC)c1", "electron_affinity_kj_per_mol": 210.2}
{"radical": "COCC=CC(=O)[CH]CO", "anion": "COCC=CC(=O)[CH-]CO", "electron_affinity_kj_per_mol": 229.8}
{"radical": "COCC=CC(=O)CC[O]", "anion": "COCC=CC(=O)CC[O-]", "electron_affinity_kj_per_mol": 225.1}
{"radical": "[O]c1cc2cccc(O)c2[nH]1", "anion": "[O-]c1cc2cccc(O)c2[nH]1", "electron_affinity_kj_per_mol": 200.7}
{"radical": "[O]c1cccc2cc(O)[nH]c12", "anion": "[O-]c1cccc2cc(O)[nH]c12", "electron_affinity_kj_per_mol": 200.0}
{"radical": "OC1=Cc2cccc(O)c2[N]1", "anion": "Oc1cc2cccc(O)c2[n-]1", "electron_affinity_kj_per_mol": 240.4}
{"radical": "CC(C)CC=NCC[O]", "anion": "CC(C)CC=NCC[O-]", "electron_affinity_kj_per_mol": 197.4}
{"radical": "CN1CCC(c2ccccc2)[CH]C1=O", "anion": "CN1CCC(c2ccccc2)[CH-]C1=O", "electron_affinity_kj_per_mol": 154.7}
{"radical": "[O]Cc1cc(Br)no1", "anion": "[O-]Cc1cc(Br)no1", "electron_affinity_kj_per_mol": 261.3}
{"radical": "COc1ccc(C[N]C(=O)CCC(=O)O)cc1", "anion": "COc1ccc(C[N-]C(=O)CCC(=O)O)cc1", "electron_affinity_kj_per_mol": 351.6}
{"radical": "COc1ccc(CNC(=O)[CH]CC(=O)O)cc1", "anion": "COc1ccc(CNC(=O)[CH-]CC(=O)O)cc1", "electron_affinity_kj_per_mol": 242.7}
{"radical": "COc1ccc(CNC(=O)C[CH]C(=O)O)cc1", "anion": "COc1ccc(CNC(=O)C[CH-]C(=O)O)cc1", "electron_affinity_kj_per_mol": 234.7}
{"radical": "COc1ccc(CNC(=O)CCC([O])=O)cc1", "anion": "COc1ccc(CNC(=O)CCC(=O)[O-])cc1", "electron_affinity_kj_per_mol": 395.1}
{"radical": "[C]#Cc1cc2cccc(C)c2c(C(=O)NC2CCCCC2)n1", "anion": "[C-]#Cc1cc2cccc(C)c2c(C(=O)NC2CCCCC2)n1", "electron_affinity_kj_per_mol": 338.3}
{"radical": "C#Cc1cc2cccc(C)c2c(C(=O)[N]C2CCCCC2)n1", "anion": "C#Cc1cc2cccc(C)c2c(C(=O)[N-]C2CCCCC2)n1", "electron_affinity_kj_per_mol": 301.5}